Conformers (computed, gas phase, atoms numbered as in the SMILES, hydrogens last, ±0.4 kJ/mol):

CC[C@H]1CC[C@@H](c2ccc(C)cc2)C1

| conformer | shape | energy above the lowest (kJ/mol) |
| --- | --- | --- |
| 1 | C1-C2-C3-C4 180°; C5-C6-C7-C8 -119° | 0.00 |
| 2 | C1-C2-C3-C4 180°; C5-C6-C7-C8 -122° | 0.13 |
| 3 | C1-C2-C3-C4 64°; C5-C6-C7-C8 -125° | 0.21 |
| 4 | C1-C2-C3-C4 64°; C5-C6-C7-C8 52° | 0.78 |
| 5 | C1-C2-C3-C4 177°; C5-C6-C7-C8 -41° | 3.40 |

CC[C@H]1CC[C@H](c2ccc(N)cc2)C1

| conformer | shape | energy above the lowest (kJ/mol) |
| --- | --- | --- |
| 1 | C1-C2-C3-C4 178°; C5-C6-C7-C8 -65°; C9-C10-N11-H28 -154° | 0.00 |
| 2 | C1-C2-C3-C4 64°; C5-C6-C7-C8 -68°; C9-C10-N11-H28 28° | 0.53 |
| 3 | C1-C2-C3-C4 63°; C5-C6-C7-C8 -22°; C9-C10-N11-H28 -155° | 2.02 |
| 4 | C1-C2-C3-C4 62°; C5-C6-C7-C8 11°; C9-C10-N11-H28 28° | 3.40 |
| 5 | C1-C2-C3-C4 176°; C5-C6-C7-C8 13°; C9-C10-N11-H28 -28° | 3.47 |

CC[C@H]1CC[C@H](c2ccco2)C1

| conformer | shape | energy above the lowest (kJ/mol) |
| --- | --- | --- |
| 1 | C1-C2-C3-C4 180°; C5-C6-C7-C8 119° | 0.00 |
| 2 | C1-C2-C3-C4 62°; C5-C6-C7-C8 119° | 0.23 |
| 3 | C1-C2-C3-C4 63°; C5-C6-C7-C8 115° | 0.26 |
| 4 | C1-C2-C3-C4 65°; C5-C6-C7-C8 118° | 0.49 |

CC[C@H]1CC[C@@H](c2ccco2)C1

| conformer | shape | energy above the lowest (kJ/mol) |
| --- | --- | --- |
| 1 | C1-C2-C3-C4 179°; C5-C6-C7-C8 -117° | 0.00 |
| 2 | C1-C2-C3-C4 65°; C5-C6-C7-C8 -123° | 0.05 |
| 3 | C1-C2-C3-C4 180°; C5-C6-C7-C8 -124° | 0.36 |
| 4 | C1-C2-C3-C4 64°; C5-C6-C7-C8 -126° | 0.55 |
| 5 | C1-C2-C3-C4 178°; C5-C6-C7-C8 115° | 0.84 |

CC[C@H]1CC[C@H](c2cccs2)C1

| conformer | shape | energy above the lowest (kJ/mol) |
| --- | --- | --- |
| 1 | C1-C2-C3-C4 179°; C5-C6-C7-C8 115° | 0.00 |
| 2 | C1-C2-C3-C4 63°; C5-C6-C7-C8 115° | 0.27 |
| 3 | C1-C2-C3-C4 65°; C5-C6-C7-C8 113° | 0.34 |
| 4 | C1-C2-C3-C4 61°; C5-C6-C7-C8 -136° | 0.79 |
| 5 | C1-C2-C3-C4 178°; C5-C6-C7-C8 -73° | 2.71 |

CN(C)[C@H]1CC[C@H](Br)C1

| conformer | shape | energy above the lowest (kJ/mol) |
| --- | --- | --- |
| 1 | C1-N2-C4-C5 66° | 0.00 |
| 2 | C1-N2-C4-C5 171° | 6.34 |
| 3 | C1-N2-C4-C5 58° | 7.40 |
| 4 | C1-N2-C4-C5 165° | 7.59 |